**Calculated bond strengths (gas phase, 298.15 K, ±0.02 eV)**

C=CN(C)CC(C)=O

bond,radicals formed,bond dissociation enthalpy (eV)
C-N,C=C[N]C + [CH2]C(C)=O,2.754
C-N,C=C[N]CC(C)=O + [CH3] (methyl radical),2.996
C-C,[CH2]N(C)C=C + C[C]=O (acetyl radical),3.170
C-H,C=CN(C)[CH]C(C)=O + [H] (hydrogen atom),3.373
C-C,C=CN(C)C[C]=O + [CH3] (methyl radical),3.621
C-H,[CH2]N(C=C)CC(C)=O + [H] (hydrogen atom),3.930
C-N,[CH]=C (vinyl radical) + C[N]CC(C)=O,4.147
C-H,[CH2]C(=O)CN(C)C=C + [H] (hydrogen atom),4.157
C-H,C=[C]N(C)CC(C)=O + [H] (hydrogen atom),4.649
C-H,[CH]=CN(C)CC(C)=O + [H] (hydrogen atom),4.913

C=CN(C)CC(C)C

bond,radicals formed,bond dissociation enthalpy (eV)
C-N,C=C[N]CC(C)C + [CH3] (methyl radical),2.981
C-N,C=C[N]C + [CH2]C(C)C,3.053
C-C,[CH2]N(C)C=C + C[CH]C (isopropyl radical),3.411
C-C,C=CN(C)C[CH]C + [CH3] (methyl radical),3.849
C-H,[CH2]N(C=C)CC(C)C + [H] (hydrogen atom),3.938
C-H,C=CN(C)[CH]C(C)C + [H] (hydrogen atom),3.975
C-N,[CH]=C (vinyl radical) + C[N]CC(C)C,4.133
C-H,C=CN(C)C[C](C)C + [H] (hydrogen atom),4.206
C-H,[CH2]C(C)CN(C)C=C + [H] (hydrogen atom),4.409
C-H,C=[C]N(C)CC(C)C + [H] (hydrogen atom),4.623
C-H,[CH]=CN(C)CC(C)C + [H] (hydrogen atom),4.899